## Computed bond dissociation enthalpies of C=CC(C=O)SC (gas phase, 298.15 K, from a machine-learned potential, ±0.4 kcal/mol)

bond: radicals formed; bond dissociation enthalpy (kcal/mol)
C-C: vinyl radical, [CH]=C + CS[CH]C=O; 82.7
C-C: C=C[CH]SC + formyl radical, [CH]=O; 64.4
C-S: C=C[CH]C=O + C[S]; 53.1
C-S: C=CC([S])C=O + methyl radical, [CH3]; 75.3
C-H: [CH]=CC(C=O)SC + hydrogen atom, [H]; 111.3
C-H: C=[C]C(C=O)SC + hydrogen atom, [H]; 108.1
C-H: C=C[C](C=O)SC + hydrogen atom, [H]; 77.2
C-H: C=CC([C]=O)SC + hydrogen atom, [H]; 90.6
C-H: [CH2]SC(C=C)C=O + hydrogen atom, [H]; 94.9